# Electron affinities of radicals (calculated, isolated molecules, 298.15 K, ±0.5 kcal/mol)

radical,anion,electron affinity (kcal/mol)
[NH]Cc1ccns1,[NH-]Cc1ccns1,33.3
CSCN=C[CH]C=O,CSCN=C[CH-]C=O,59.0
O=C[CH]NC(=O)CC1CC1,O=C[CH-]NC(=O)CC1CC1,43.7
O=CC[N]C(=O)CC1CC1,O=CC[N-]C(=O)CC1CC1,72.0
O=CCNC(=O)[CH]C1CC1,O=CCNC(=O)[CH-]C1CC1,37.4
COC[N]C(=O)OCC1CC1,COC[N-]C(=O)OCC1CC1,65.6
[CH2]C(=O)NCNc1cccc(C2CC2)c1,[CH2-]C(=O)NCNc1cccc(C2CC2)c1,43.4
CC(=O)[N]CNc1cccc(C2CC2)c1,CC(=O)[N-]CNc1cccc(C2CC2)c1,70.4
CC(=O)NC[N]c1cccc(C2CC2)c1,CC(=O)NC[N-]c1cccc(C2CC2)c1,46.0
C=C(C[O])C1CC1,C=C(C[O-])C1CC1,45.6
CCC([NH])CSC,CCC([NH-])CSC,26.4
[CH2]C(=O)Nc1cc2ccc([N+](=O)[O-])cc2o1,[CH2-]C(=O)Nc1cc2ccc([N+](=O)[O-])cc2o1,60.8
CC(=O)[N]c1cc2ccc([N+](=O)[O-])cc2o1,CC(=O)[N-]c1cc2ccc([N+](=O)[O-])cc2o1,77.3